Computed enthalpies of homolysis (isolated molecules, 298.15 K, ±1.9 kJ/mol)

C=CN(C)CF:

| bond | radicals formed | enthalpy of homolysis (kJ/mol) |
| --- | --- | --- |
| C-N | [CH]=C (vinyl radical) + C[N]CF | 415.4 |
| C-N | C=C[N]CF + [CH3] (methyl radical) | 300.3 |
| C-N | C=C[N]C + [CH2]F | 326.8 |
| C-F | [CH2]N(C)C=C + [F] (fluorine atom) | 456.7 |
| C-H | [CH]=CN(C)CF + [H] (hydrogen atom) | 472.3 |
| C-H | C=[C]N(C)CF + [H] (hydrogen atom) | 456.4 |
| C-H | [CH2]N(C=C)CF + [H] (hydrogen atom) | 395.1 |
| C-H | C=CN(C)[CH]F + [H] (hydrogen atom) | 408.2 |

Cc1cc(CO)cs1:

| bond | radicals formed | enthalpy of homolysis (kJ/mol) |
| --- | --- | --- |
| C-C | [CH3] (methyl radical) + OCc1c[c]sc1 | 452.8 |
| C-C | Cc1c[c]cs1 + [CH2]O | 426.5 |
| C-O | [CH2]c1csc(C)c1 + [OH] (hydroxyl radical) | 341.0 |
| C-H | [CH2]c1cc(CO)cs1 + [H] (hydrogen atom) | 365.5 |
| C-H | Cc1[c]c(CO)cs1 + [H] (hydrogen atom) | 484.4 |
| C-H | Cc1cc([CH]O)cs1 + [H] (hydrogen atom) | 352.1 |
| O-H | Cc1cc(C[O])cs1 + [H] (hydrogen atom) | 441.2 |
| C-H | Cc1cc(CO)[c]s1 + [H] (hydrogen atom) | 492.4 |

C=CC=CCC=C:

| bond | radicals formed | enthalpy of homolysis (kJ/mol) |
| --- | --- | --- |
| C-C | [CH]=C (vinyl radical) + [CH]=CCC=C | 486.2 |
| C-C | [CH]=CC=C + [CH2]C=C (allyl radical) | 364.3 |
| C-C | [CH2]C=CC=C + [CH]=C (vinyl radical) | 336.4 |
| C-H | [CH]=CC=CCC=C + [H] (hydrogen atom) | 467.6 |
| C-H | C=[C]C=CCC=C + [H] (hydrogen atom) | 423.2 |
| C-H | C=C[C]=CCC=C + [H] (hydrogen atom) | 429.0 |
| C-H | C=CC=[C]CC=C + [H] (hydrogen atom) | 456.6 |
| C-H | C=C[CH]C=CC=C + [H] (hydrogen atom) | 300.5 |
| C-H | C=[C]CC=CC=C + [H] (hydrogen atom) | 452.0 |
| C-H | [CH]=CCC=CC=C + [H] (hydrogen atom) | 465.3 |

C=CCCC(C)OC:

| bond | radicals formed | enthalpy of homolysis (kJ/mol) |
| --- | --- | --- |
| C-C | [CH]=C (vinyl radical) + [CH2]CC(C)OC | 421.3 |
| C-C | [CH2]C=C (allyl radical) + [CH2]C(C)OC | 319.3 |
| C-C | [CH2]CC=C + C[CH]OC | 359.7 |
| C-C | C=CCC[CH]OC + [CH3] (methyl radical) | 361.7 |
| C-O | C=CCC[CH]C + C[O] (methoxy radical) | 362.4 |
| C-O | C=CCCC(C)[O] + [CH3] (methyl radical) | 349.8 |
| C-H | [CH]=CCCC(C)OC + [H] (hydrogen atom) | 465.5 |
| C-H | C=[C]CCC(C)OC + [H] (hydrogen atom) | 449.5 |
| C-H | C=C[CH]CC(C)OC + [H] (hydrogen atom) | 359.1 |
| C-H | C=CC[CH]C(C)OC + [H] (hydrogen atom) | 419.4 |
| C-H | C=CCC[C](C)OC + [H] (hydrogen atom) | 399.9 |
| C-H | [CH2]C(CCC=C)OC + [H] (hydrogen atom) | 426.2 |
| C-H | [CH2]OC(C)CCC=C + [H] (hydrogen atom) | 398.1 |

OCc1cnc(S)nc1:

| bond | radicals formed | enthalpy of homolysis (kJ/mol) |
| --- | --- | --- |
| C-O | [OH] (hydroxyl radical) + [CH2]c1cnc(S)nc1 | 338.2 |
| C-C | [CH2]O + Sc1nc[c]cn1 | 423.3 |
| C-S | OCc1cn[c]nc1 + [SH] (sulfanyl radical) | 365.7 |
| O-H | [O]Cc1cnc(S)nc1 + [H] (hydrogen atom) | 442.6 |
| C-H | O[CH]c1cnc(S)nc1 + [H] (hydrogen atom) | 347.6 |
| C-H | OCc1[c]nc(S)nc1 + [H] (hydrogen atom) | 445.8 |
| S-H | OCc1cnc([S])nc1 + [H] (hydrogen atom) | 375.0 |